Computed reaction enthalpies from bond strengths (gas phase, 298.15 K, bond dissociation enthalpies in kJ/mol, machine-learned potential, ±2 kJ/mol)

COC(=O)CC(=O)N(C)CCO + N → CN + COC(=O)CC(=O)NCCO
Broken: C-N in COC(=O)CC(=O)N(C)CCO 369.3, N-H in N 448.6
Formed: C-N in CN 352.4, N-H in COC(=O)CC(=O)NCCO 456.3
ΔH = 817.9 - 808.7 = 9.2 kJ/mol

COC(=O)CC(=O)N(C)CCl + Br → ClCBr + CNC(=O)CC(=O)OC
Broken: C-N in COC(=O)CC(=O)N(C)CCl 380.2, Br-H in Br 364.7
Formed: C-Br in ClCBr 270.5, N-H in CNC(=O)CC(=O)OC 461.8
ΔH = 744.9 - 732.3 = 12.6 kJ/mol

COC(=O)CC(=O)N(C)CN + F → COC(=O)CC(=O)N(C)CF + N
Broken: C-N in COC(=O)CC(=O)N(C)CN 348.0, F-H in F 570.3
Formed: C-F in COC(=O)CC(=O)N(C)CF 456.3, N-H in N 448.6
ΔH = 918.3 - 904.9 = 13.4 kJ/mol